## Calculated conformers of CC(=O)O/N=C\Oc1ccccc1 (isolated molecules, atoms numbered as in the SMILES, hydrogens last, ±0.1 kcal/mol)

| conformer | shape | ΔE (kcal/mol) |
| --- | --- | --- |
| 1 | C1-C2-O4-N5 -179°; C2-O4-N5-C6 -178°; N5-C6-O7-C8 170°; C6-O7-C8-C9 138° | 0.00 |
| 2 | C1-C2-O4-N5 0°; C2-O4-N5-C6 180°; N5-C6-O7-C8 -169°; C6-O7-C8-C9 43° | 0.29 |
| 3 | C1-C2-O4-N5 -174°; C2-O4-N5-C6 -76°; N5-C6-O7-C8 174°; C6-O7-C8-C9 69° | 0.52 |